Calculated electron affinities of radicals (isolated molecules, 298.15 K, from a machine-learned potential, ±0.5 kcal/mol):

{"radical": "CCOC(=O)[C](O)O", "anion": "CCOC(=O)[C-](O)O", "electron_affinity_kcal_per_mol": 19.9}
{"radical": "CO[CH]C(=O)OCC(=O)OC", "anion": "CO[CH-]C(=O)OCC(=O)OC", "electron_affinity_kcal_per_mol": 35.7}
{"radical": "COCC(=O)O[CH]C(=O)OC", "anion": "COCC(=O)O[CH-]C(=O)OC", "electron_affinity_kcal_per_mol": 43.2}
{"radical": "CC(C)(C)[C]1CC(C(F)(F)F)CCC1=O", "anion": "CC(C)(C)[C-]1CC(C(F)(F)F)CCC1=O", "electron_affinity_kcal_per_mol": 45.9}
{"radical": "C[CH]C(=O)CCC(=O)F", "anion": "C[CH-]C(=O)CCC(=O)F", "electron_affinity_kcal_per_mol": 46.6}
{"radical": "CC(C)(C)C1CC(C(F)(F)F)C[CH]C1=O", "anion": "CC(C)(C)C1CC(C(F)(F)F)C[CH-]C1=O", "electron_affinity_kcal_per_mol": 48.1}
{"radical": "CCC(=O)[CH]CC(=O)F", "anion": "CCC(=O)[CH-]CC(=O)F", "electron_affinity_kcal_per_mol": 51.2}
{"radical": "[CH2]C(=O)CC=NCS", "anion": "[CH2-]C(=O)CC=NCS", "electron_affinity_kcal_per_mol": 51.3}
{"radical": "CCC(=O)C[CH]C(=O)F", "anion": "CCC(=O)C[CH-]C(=O)F", "electron_affinity_kcal_per_mol": 57.8}
{"radical": "CC(=O)CC=NC[S]", "anion": "CC(=O)CC=NC[S-]", "electron_affinity_kcal_per_mol": 57.8}
{"radical": "CC(=O)[CH]C=NCS", "anion": "CC(=O)[CH-]C=NCS", "electron_affinity_kcal_per_mol": 58.2}
{"radical": "CCOC(=O)C([O])O", "anion": "CCOC(=O)C([O-])O", "electron_affinity_kcal_per_mol": 63.5}
{"radical": "[O]C(=O)[SiH2]OCCl", "anion": "O=C([O-])[SiH2]OCCl", "electron_affinity_kcal_per_mol": 75.6}